Computed geometry (isolated molecules, Å, at the energy minimum)

CO/C(COc1ccccc1)=N/CB(O)O, C10H14BNO4

30
CO/C(COc1ccccc1)=N/CB(O)O C10H14BNO4
C -3.6436 2.2957 -0.7768
O -2.6161 1.4437 -1.2768
C -1.9884 0.6920 -0.3500
C -0.9489 -0.1888 -0.9924
O 0.2909 0.1550 -0.4023
C 1.3751 -0.5985 -0.7507
C 2.5595 -0.2837 -0.0843
C 3.7159 -0.9890 -0.3702
C 3.7054 -2.0117 -1.3183
C 2.5238 -2.3160 -1.9753
C 1.3495 -1.6141 -1.6997
N -2.2750 0.7685 0.8795
C -1.5701 -0.0885 1.8262
B -0.3890 0.6830 2.5403
O 0.4716 -0.0252 3.3212
O -0.2308 2.0296 2.4244
H -4.0601 2.7893 -1.6478
H -3.2307 3.0258 -0.0839
H -4.4022 1.7143 -0.2576
H -1.1836 -1.2410 -0.8044
H -0.9347 -0.0119 -2.0679
H 2.5457 0.5097 0.6492
H 4.6306 -0.7419 0.1496
H 4.6090 -2.5604 -1.5387
H 2.5019 -3.1053 -2.7134
H 0.4429 -1.8646 -2.2286
H -1.1802 -1.0091 1.3821
H -2.2898 -0.3950 2.5887
H 1.1227 0.5437 3.7370
H -0.9013 2.3944 1.8407

Rotational constants (GHz): 0.760, 0.336, 0.256

CO/C(COc1ccccc1)=N/CC(C)=O, C12H15NO3

31
CO/C(COc1ccccc1)=N/CC(C)=O C12H15NO3
C -0.5339 3.1728 2.3039
O -0.4701 2.8414 0.9172
C -0.7218 1.5504 0.6152
C -0.7375 1.4195 -0.8945
O -0.3894 0.1329 -1.3621
C 0.9149 -0.2492 -1.2297
C 1.2172 -1.5181 -1.7256
C 2.5095 -2.0078 -1.6304
C 3.5128 -1.2405 -1.0413
C 3.2034 0.0193 -0.5513
C 1.9070 0.5263 -0.6373
N -0.9091 0.6999 1.5302
C -1.2252 -0.6739 1.2260
C -2.4344 -0.8994 0.3358
C -2.6544 -2.3291 -0.0823
O -3.1696 -0.0025 -0.0076
H -1.5086 2.9133 2.7098
H 0.2309 2.6339 2.8583
H -0.3648 4.2429 2.3521
H -0.0805 2.1798 -1.3182
H -1.7537 1.5932 -1.2386
H 0.4294 -2.0945 -2.1901
H 2.7358 -2.9902 -2.0198
H 4.5203 -1.6224 -0.9678
H 3.9715 0.6243 -0.0906
H 1.6937 1.5075 -0.2409
H -1.4426 -1.1855 2.1678
H -0.3761 -1.2050 0.7870
H -2.5567 -3.0032 0.7682
H -1.8842 -2.6004 -0.8057
H -3.6337 -2.4356 -0.5379

Rotational constants (GHz): 0.693, 0.438, 0.312